Calculated effects of one substituent (isolated molecules, 298.15 K, ±2 kJ/mol):

**Addition of methanol to the carbonyl group with CO**

{"substituent": "difluoromethyl", "molecule": "COC(=O)CC(CC=O)C(F)F", "product": "COC(=O)CC(CC(O)OC)C(F)F", "reaction_enthalpy_kj_per_mol": -44.7}
{"substituent": "cyano", "molecule": "COC(=O)CC(C#N)CC=O", "product": "COC(=O)CC(C#N)CC(O)OC", "reaction_enthalpy_kj_per_mol": -53.9}
{"substituent": "2-thienyl", "molecule": "COC(=O)CC(CC=O)c1cccs1", "product": "COC(=O)CC(CC(O)OC)c1cccs1", "reaction_enthalpy_kj_per_mol": -52.3}
{"substituent": "H", "molecule": "COC(=O)CCCC=O", "product": "COC(=O)CCCC(O)OC", "reaction_enthalpy_kj_per_mol": -50.5}
{"substituent": "acetamido", "molecule": "COC(=O)CC(CC=O)NC(C)=O", "product": "COC(=O)CC(CC(O)OC)NC(C)=O", "reaction_enthalpy_kj_per_mol": -62.7}

**Bond dissociation enthalpy**

{"substituent": "methoxycarbonyl", "molecule": "COC(=O)CNC(=O)C(N)C(C)C", "product": "COC(=O)CNC(=O)C([NH])C(C)C + [H]", "bond_dissociation_enthalpy_kj_per_mol": 419.8}
{"substituent": "tert-butyl", "molecule": "CC(C)C(N)C(=O)NCC(C)(C)C", "product": "CC(C)C([NH])C(=O)NCC(C)(C)C + [H]", "bond_dissociation_enthalpy_kj_per_mol": 419.0}
{"substituent": "cyano", "molecule": "CC(C)C(N)C(=O)NCC#N", "product": "CC(C)C([NH])C(=O)NCC#N + [H]", "bond_dissociation_enthalpy_kj_per_mol": 420.1}
{"substituent": "acetamido", "molecule": "CC(=O)NCNC(=O)C(N)C(C)C", "product": "CC(=O)NCNC(=O)C([NH])C(C)C + [H]", "bond_dissociation_enthalpy_kj_per_mol": 421.8}
{"substituent": "benzyl", "molecule": "CC(C)C(N)C(=O)NCCc1ccccc1", "product": "CC(C)C([NH])C(=O)NCCc1ccccc1 + [H]", "bond_dissociation_enthalpy_kj_per_mol": 419.6}

**Proton affinity**

{"substituent": "formyl", "molecule": "COC(=O)COCC=O", "product": "COC(=O)C[OH+]CC=O", "proton_affinity_kj_per_mol": 820.1}
{"substituent": "ethynyl", "molecule": "C#CCOCC(=O)OC", "product": "C#CC[OH+]CC(=O)OC", "proton_affinity_kj_per_mol": 831.3}
{"substituent": "tert-butyl", "molecule": "COC(=O)COCC(C)(C)C", "product": "COC(=O)C[OH+]CC(C)(C)C", "proton_affinity_kj_per_mol": 851.7}
{"substituent": "acetyl", "molecule": "COC(=O)COCC(C)=O", "product": "COC(=O)C[OH+]CC(C)=O", "proton_affinity_kj_per_mol": 839.9}
{"substituent": "carboxy", "molecule": "COC(=O)COCC(=O)O", "product": "COC(=O)C[OH+]CC(=O)O", "proton_affinity_kj_per_mol": 820.5}